Electron affinities of radicals, calculated (isolated molecules, 298.15 K, machine-learned potential, ±0.5 kcal/mol)

radical: anion | electron affinity (kcal/mol)
[O]C(=O)CC1CCCCC1: O=C([O-])CC1CCCCC1 | 78.0
O=C(O)[CH]C1CCCCC1: O=C(O)[CH-]C1CCCCC1 | 39.8
[CH2]C(=O)C(C)CCCl: [CH2-]C(=O)C(C)CCCl | 49.1
C[C](CCCl)C(C)=O: CC(=O)[C-](C)CCCl | 41.6